**Computed geometry of O=[N+]([O-])c1nc(-c2ccccc2)c[nH]1, C9H7N3O2 (gas phase, Å, at the energy minimum)**

Rotational constants (GHz): 2.267, 0.341, 0.297

21
C9H7N3O2
C 0.5361 -0.4326 0.0995
C -2.5073 1.5789 -0.7785
H -1.2174 3.5644 1.6425
H -1.6325 -0.2721 -1.4448
C -0.3573 1.7225 0.9711
N 2.2639 -1.7249 0.4938
C -0.4672 0.6349 0.1019
H 3.1065 -2.1539 0.8351
H 0.4771 1.7880 1.6566
H -3.3430 1.5198 -1.4612
C 1.4833 -2.2326 -0.4817
N 0.4412 -1.5047 -0.7571
O 1.1307 -3.9148 -1.9833
H -3.1377 3.4427 0.0842
O 2.8832 -3.9960 -0.6891
C -1.3140 2.7282 0.9648
H 2.0835 0.0581 1.6568
C -2.3931 2.6596 0.0892
C 1.6670 -0.5597 0.8833
C -1.5515 0.5709 -0.7743
N 1.8484 -3.4766 -1.1089